# Loss of water by substituent, computed (isolated molecules, 298.15 K, ±0.4 kcal/mol)

substituent: molecule; product; reaction enthalpy (kcal/mol)
acetyl: CC(=O)CC(N)O; CC(=O)C=CN + O; 3.5
cyano: N#CCC(N)O; N#CC=CN + O; 6.4
ethynyl: C#CCC(N)O; C#CC=CN + O; 7.1
vinyl: C=CCC(N)O; C=CC=CN + O; 7.7
silyl: NC(O)C[SiH3]; NC=C[SiH3] + O; 8.7
2-thienyl: NC(O)Cc1cccs1; NC=Cc1cccs1 + O; 8.9
4-pyridyl: NC(O)Cc1ccncc1; NC=Cc1ccncc1 + O; 9.0
dihydroxyboryl: NC(O)CB(O)O; NC=CB(O)O + O; 9.3
4-chlorophenyl: NC(O)Cc1ccc(Cl)cc1; NC=Cc1ccc(Cl)cc1 + O; 9.5
2-oxopropyl: CC(=O)CCC(N)O; CC(=O)CC=CN + O; 10.2
methylthio: CSCC(N)O; CSC=CN + O; 10.2
mercapto: NC(O)CS; NC=CS + O; 10.2
trifluoromethyl: NC(O)CC(F)(F)F; NC=CC(F)(F)F + O; 11.2
allyl: C=CCCC(N)O; C=CCC=CN + O; 11.4
phenoxy: NC(O)COc1ccccc1; NC=COc1ccccc1 + O; 11.9
bromo: NC(O)CBr; NC=CBr + O; 12.2
methoxy: COCC(N)O; COC=CN + O; 12.2
trifluoromethoxy: NC(O)COC(F)(F)F; NC=COC(F)(F)F + O; 12.4
acetoxy: CC(=O)OCC(N)O; CC(=O)OC=CN + O; 12.5
methoxymethyl: COCCC(N)O; COCC=CN + O; 12.8